# Bond dissociation enthalpy by substituent, computed (gas phase, 298.15 K, from a machine-learned potential, ±0.02 eV)

| substituent | molecule | product | bond dissociation enthalpy (eV) |
| --- | --- | --- | --- |
| H | COC(=O)CC(=O)OC(C)=O | COC(=O)[CH]C(=O)OC(C)=O + [H] | 4.086 |
| ethyl | CCCC(=O)OC(=O)CC(=O)OC | CCCC(=O)OC(=O)[CH]C(=O)OC + [H] | 4.089 |
| methoxy | COCC(=O)OC(=O)CC(=O)OC | COCC(=O)OC(=O)[CH]C(=O)OC + [H] | 4.096 |
| 4-aminophenyl | COC(=O)CC(=O)OC(=O)Cc1ccc(N)cc1 | COC(=O)[CH]C(=O)OC(=O)Cc1ccc(N)cc1 + [H] | 4.112 |
| methylthio | COC(=O)CC(=O)OC(=O)CSC | COC(=O)[CH]C(=O)OC(=O)CSC + [H] | 4.123 |